Calculated proton affinities (isolated molecules, 298.15 K, ±2 kJ/mol):

**C=CC(N)C(=O)OCC(N)=O**

ion formed,atom,proton affinity (kJ/mol)
C=CC([NH3+])C(=O)OCC(N)=O,N,951
C=CC(N)C(=[OH+])OCC(N)=O,O,892
C=CC(N)C(=O)OCC(N)=[OH+],O,885

**C=CC(N)C(=O)OCCN**

ion formed,atom,proton affinity (kJ/mol)
C=CC(N)C(=O)OCC[NH3+],N,951
C=CC([NH3+])C(=O)OCCN,N,948

**C=CC(N)C(=O)OCCO**

ion formed,atom,proton affinity (kJ/mol)
C=CC([NH3+])C(=O)OCCO,N,925
C=CC(N)C(=[OH+])OCCO,O,892

**C=CC(N)C(=O)OCCl**

ion formed,atom,proton affinity (kJ/mol)
C=CC([NH3+])C(=O)OCCl,N,901

**C=CC(N)C(=O)OCN(C)C**

ion formed,atom,proton affinity (kJ/mol)
C=CC(N)C(=O)OC[NH+](C)C,N,946
C=CC([NH3+])C(=O)OCN(C)C,N,925

**C=CC(N)C(=O)OCNC(C)=O**

ion formed,atom,proton affinity (kJ/mol)
C=CC([NH3+])C(=O)OCNC(C)=O,N,951
C=CC(N)C(=O)OCNC(C)=[OH+],O,901
C=CC(N)C(=[OH+])OCNC(C)=O,O,896

**C=CC(N)C(=O)OCOC**

ion formed,atom,proton affinity (kJ/mol)
C=CC([NH3+])C(=O)OCOC,N,922
C=CC(N)C(=[OH+])OCOC,O,888

**C=CC(N)C(=O)OCOC(C)=O**

ion formed,atom,proton affinity (kJ/mol)
C=CC([NH3+])C(=O)OCOC(C)=O,N,936
C=CC(N)C(=[OH+])OCOC(C)=O,O,883
C=CC(N)C(=O)OCOC(C)=[OH+],O,858